# Enthalpies of isomers, computed (gas phase, 298.15 K, from a machine-learned potential, ±0.2 kcal/mol)

## C10H14N4S2

isomer: ΔH relative to the lowest isomer listed (kcal/mol)
c1ncnc(S[C@]23CCC[C@H]2NCSC3)n1: 0.0
c1ncnc(S[C@]23CCC[C@@H]2NCSC3)n1: 1.2

## C8H16N2O2S

NS(=O)(=O)[C@H]1C[C@H]2CCC[C@@H]2CN1: 0.0
NS(=O)(=O)[C@H]1C[C@H]2CCC[C@H]2CN1: 0.1
NS(=O)(=O)[C@H]1C[C@@H]2CCC[C@H]2CN1: 0.6
NS(=O)(=O)[C@H]1C[C@@H]2CCC[C@@H]2CN1: 0.6

## C9H11N

C=C[C@H]1CCC=C[C@H]1C#N: 0.0
C=C[C@H]1CCC=C[C@@H]1C#N: 0.0